## Heats of reaction (calculated, gas phase, 298.15 K, from a machine-learned potential, ±3 kJ/mol)

reaction: heat of reaction (kJ/mol), Gibbs energy of reaction (kJ/mol)
O=C(O)C1OC1C(F)F + O -> O=C(O)C(O)C(O)C(F)F: -113.0, -65.7
O=C(O)C1OC1C(F)F + ClCl -> O=C(O)C1(Cl)OC1C(F)F + Cl: -106.8, -103.2
O=C(O)C1OC1C(F)F + CN -> CNC(=O)C1OC1C(F)F + O: -46.0, -43.5
O=C(O)C1OC1C(F)F + C -> CC1OC1C(=O)O + FCF: 11.9, 6.8
O=C(O)CC1OC1Br -> CC1OC1Br + O=C=O: -35.5, -80.7
O=C(O)CC1OC1Br + O -> O=C(O)CC(O)C(O)Br: -118.7, -71.9
O=C(O)CC1OC1Br + ClCl -> O=C(O)C(Cl)C1OC1Br + Cl: -99.3, -97.2
O=C(O)CC1OC1Br + CO -> COC(=O)CC1OC1Br + O: -21.5, -16.0
O=C(O)CC1OC1C1CO1 + ClCl -> O=C(O)CC1OC1(Cl)C1CO1 + Cl: -133.4, -129.6
O=C(O)CC1OC1C1CO1 + O -> O=C(O)CC1OC1C(O)CO: -104.8, -57.7
O=C(O)CC1OC1C1CO1 + C -> CCC1OC1C1CO1 + O=CO: 36.2, 27.0
O=C(O)CC1OC1C1CO1 + CN -> CNC(=O)CC1OC1C1CO1 + O: -32.4, -30.5